Computed electron affinities of radicals (gas phase, 298.15 K, ±0.5 kcal/mol):

{"radical": "[C]#CCC(F)C(C)(C)C", "anion": "[C-]#CCC(F)C(C)(C)C", "electron_affinity_kcal_per_mol": 72.9}